Enthalpies of homolysis (calculated, isolated molecules, 298.15 K, some bonds left out, ±2 kJ/mol)

C=CC1(C(N)=O)CCC1:

bond	radicals formed	enthalpy of homolysis (kJ/mol)
C-C	C=C[C]1CCC1 + N[C]=O	303.6
C-C	[CH]=C + NC(=O)[C]1CCC1	397.2
C-N	C=CC1([C]=O)CCC1 + [NH2]	412.4
C-H	C=CC1(C(N)=O)[CH]CC1 + [H]	418.0
C-H	C=CC1(C(N)=O)C[CH]C1 + [H]	420.1
C-H	C=[C]C1(C(N)=O)CCC1 + [H]	446.7
C-H	[CH]=CC1(C(N)=O)CCC1 + [H]	463.2
N-H	C=CC1(C([NH])=O)CCC1 + [H]	471.5

C=CC1(C)CCCN1:

bond	radicals formed	enthalpy of homolysis (kJ/mol)
C-C	C=C[C]1CCCN1 + [CH3]	274.7
C-H	C=CC1(C)CC[CH]N1 + [H]	376.3
C-C	[CH]=C + C[C]1CCCN1	382.8
N-H	C=CC1(C)CCC[N]1 + [H]	387.3
C-H	C=CC1(C)[CH]CCN1 + [H]	407.5
C-H	C=CC1(C)C[CH]CN1 + [H]	408.7
C-H	[CH2]C1(C=C)CCCN1 + [H]	427.6
C-H	C=[C]C1(C)CCCN1 + [H]	446.7
C-H	[CH]=CC1(C)CCCN1 + [H]	462.2

C=CC1(C)CCCSC1:

bond	radicals formed	enthalpy of homolysis (kJ/mol)
C-C	C=C[C]1CCCSC1 + [CH3]	305.3
C-H	C=CC1(C)CC[CH]SC1 + [H]	389.8
C-H	C=CC1(C)[CH]SCCC1 + [H]	391.9
C-C	[CH]=C + C[C]1CCCSC1	401.9
C-H	C=CC1(C)C[CH]CSC1 + [H]	408.0
C-H	C=CC1(C)[CH]CCSC1 + [H]	415.6
C-H	[CH2]C1(C=C)CCCSC1 + [H]	426.3
C-H	C=[C]C1(C)CCCSC1 + [H]	450.2
C-H	[CH]=CC1(C)CCCSC1 + [H]	462.9

C=CC1(CO)CC1:

bond	radicals formed	enthalpy of homolysis (kJ/mol)
C-C	C=C[C]1CC1 + [CH2]O	346.4
C-O	[CH2]C1(C=C)CC1 + [OH]	386.4
C-H	C=CC1([CH]O)CC1 + [H]	391.8
O-H	C=CC1(C[O])CC1 + [H]	441.7
C-H	C=[C]C1(CO)CC1 + [H]	443.9
C-H	C=CC1(CO)[CH]C1 + [H]	452.6
C-C	[CH]=C + OC[C]1CC1	454.9
C-H	[CH]=CC1(CO)CC1 + [H]	463.8

C=CC1(NO)CC1Br:

bond	radicals formed	enthalpy of homolysis (kJ/mol)
N-O	C=CC1([NH])CC1Br + [OH]	249.9
C-N	C=C[C]1CC1Br + [NH]O	275.8
O-H	C=CC1(N[O])CC1Br + [H]	318.4
C-Br	C=CC1(NO)[CH]C1 + [Br]	326.8
N-H	C=CC1([N]O)CC1Br + [H]	341.5
C-C	[CH]=C + ON[C]1CC1Br	429.5
C-H	C=CC1(NO)C[C]1Br + [H]	443.2
C-H	C=[C]C1(NO)CC1Br + [H]	455.5
C-H	C=CC1(NO)[CH]C1Br + [H]	456.9
C-H	[CH]=CC1(NO)CC1Br + [H]	463.2

C=CC1(SC)CCNC1:

bond	radicals formed	enthalpy of homolysis (kJ/mol)
C-S	C=C[C]1CCNC1 + C[S]	240.0
C-S	C=CC1([S])CCNC1 + [CH3]	312.1
C-H	C=CC1(SC)[CH]NCC1 + [H]	378.6
N-H	C=CC1(SC)CC[N]C1 + [H]	386.9
C-H	C=CC1(SC)C[CH]NC1 + [H]	387.4
C-C	[CH]=C + CS[C]1CCNC1	391.9
C-H	[CH2]SC1(C=C)CCNC1 + [H]	392.3
C-H	C=CC1(SC)[CH]CNC1 + [H]	405.5
C-H	C=[C]C1(SC)CCNC1 + [H]	451.5
C-H	[CH]=CC1(SC)CCNC1 + [H]	463.6

C=CC1CC(C(=O)O)N1:

bond	radicals formed	enthalpy of homolysis (kJ/mol)
C-H	C=C[C]1CC(C(=O)O)N1 + [H]	339.5
C-H	C=CC1C[C](C(=O)O)N1 + [H]	351.4
C-C	C=CC1C[CH]N1 + O=[C]O	372.8
N-H	C=CC1CC(C(=O)O)[N]1 + [H]	410.9
C-C	[CH]=C + O=C(O)C1C[CH]N1	413.9
C-H	C=CC1[CH]C(C(=O)O)N1 + [H]	428.3
C-H	C=[C]C1CC(C(=O)O)N1 + [H]	456.5
C-O	C=CC1CC([C]=O)N1 + [OH]	458.1
C-H	[CH]=CC1CC(C(=O)O)N1 + [H]	468.3

C=CC1CC(C(N)=O)N1:

bond	radicals formed	enthalpy of homolysis (kJ/mol)
C-H	C=C[C]1CC(C(N)=O)N1 + [H]	335.4
C-C	C=CC1C[CH]N1 + N[C]=O	359.8
C-H	C=CC1C[C](C(N)=O)N1 + [H]	370.1
N-H	C=CC1CC(C(N)=O)[N]1 + [H]	404.1
C-C	[CH]=C + NC(=O)C1C[CH]N1	410.9
C-N	C=CC1CC([C]=O)N1 + [NH2]	423.2
C-H	C=CC1[CH]C(C(N)=O)N1 + [H]	427.7
C-H	C=[C]C1CC(C(N)=O)N1 + [H]	455.5
C-H	[CH]=CC1CC(C(N)=O)N1 + [H]	465.6
N-H	C=CC1CC(C([NH])=O)N1 + [H]	483.1